# Computed vibrations (isolated molecules, harmonic)

## N[C@H]1NCC[C@@H]1/C=N/O, C5H11N3O

Harmonic vibrations (cm^-1): 43, 86, 155, 205, 208, 277, 327, 392, 395, 442, 484, 564, 632, 684, 819, 829, 892, 913, 949, 965, 978, 1014, 1064, 1077, 1123, 1147, 1177, 1187, 1220, 1255, 1280, 1293, 1327, 1338, 1359, 1396, 1413, 1441, 1463, 1508, 1532, 1663, 1704, 2963, 2979, 3032, 3087, 3101, 3121, 3142, 3497, 3524, 3589, 3846
Zero-point energy: 455 kJ/mol
Entropy at 298.15 K (vibrations below 60 cm^-1 counted as 60): 393.4 J/(mol K)
Rotational constants (GHz): 2.801, 1.026, 0.807

## N[C@H]1NCC[C@@H]1/C=N\O, C5H11N3O

Harmonic vibrations (cm^-1): 32, 91, 183, 218, 231, 296, 330, 402, 430, 529, 568, 574, 638, 712, 836, 849, 884, 896, 905, 936, 953, 1007, 1051, 1079, 1096, 1140, 1169, 1221, 1246, 1257, 1304, 1314, 1331, 1337, 1344, 1380, 1395, 1411, 1463, 1502, 1516, 1656, 1704, 2963, 3048, 3059, 3082, 3106, 3126, 3159, 3486, 3513, 3603, 3845
Zero-point energy: 457 kJ/mol
Entropy at 298.15 K (vibrations below 60 cm^-1 counted as 60): 386.0 J/(mol K)
Rotational constants (GHz): 2.840, 1.218, 0.933

## NC(=O)C[C@H](CO)[C@H]1CO1, C6H11NO3

Harmonic vibrations (cm^-1): 49, 80, 111, 140, 176, 211, 262, 295, 361, 435, 444, 498, 544, 590, 631, 656, 769, 791, 850, 887, 905, 939, 963, 994, 1070, 1099, 1105, 1148, 1160, 1173, 1196, 1212, 1253, 1285, 1305, 1314, 1347, 1402, 1422, 1459, 1469, 1494, 1512, 1535, 1641, 1744, 3009, 3037, 3069, 3082, 3114, 3124, 3157, 3211, 3580, 3704, 3715
Zero-point energy: 465 kJ/mol
Entropy at 298.15 K (vibrations below 60 cm^-1 counted as 60): 416.3 J/(mol K)
Rotational constants (GHz): 1.683, 1.208, 0.848

## NC(=O)C[C@H](CO)[C@@H]1CO1, C6H11NO3

Harmonic vibrations (cm^-1): 51, 69, 99, 159, 178, 244, 249, 329, 413, 436, 456, 500, 569, 589, 627, 689, 724, 785, 833, 873, 922, 951, 959, 996, 1060, 1082, 1105, 1138, 1149, 1169, 1180, 1207, 1234, 1282, 1293, 1328, 1379, 1392, 1408, 1442, 1457, 1492, 1522, 1546, 1638, 1766, 3036, 3044, 3070, 3109, 3125, 3127, 3130, 3220, 3558, 3699, 3754
Zero-point energy: 466 kJ/mol
Entropy at 298.15 K (vibrations below 60 cm^-1 counted as 60): 415.1 J/(mol K)
Rotational constants (GHz): 2.631, 0.835, 0.727

## O=C(Nc1ccc2ccccc2c1)n1ccc(C(=O)C(F)(F)F)n1, C16H10F3N3O2

Harmonic vibrations (cm^-1): 18, 23, 38, 46, 52, 86, 92, 108, 151, 160, 181, 213, 251, 272, 277, 312, 319, 358, 370, 405, 420, 466, 478, 520, 525, 530, 535, 568, 617, 629, 639, 652, 657, 665, 749, 754, 755, 759, 776, 783, 784, 815, 820, 862, 872, 913, 915, 922, 940, 964, 978, 985, 998, 1013, 1039, 1039, 1070, 1142, 1159, 1162, 1180, 1201, 1205, 1226, 1246, 1254, 1279, 1290, 1312, 1335, 1393, 1398, 1415, 1428, 1438, 1474, 1507, 1511, 1546, 1552, 1598, 1630, 1651, 1683, 1780, 1809, 3171, 3176, 3180, 3191, 3195, 3207, 3237, 3281, 3298, 3567
Zero-point energy: 631 kJ/mol
Entropy at 298.15 K (vibrations below 60 cm^-1 counted as 60): 601.6 J/(mol K)
Rotational constants (GHz): 0.589, 0.095, 0.083

## NC[C@@H]1C=C[C@H](B(O)O)C=C1, C7H12BNO2

Harmonic vibrations (cm^-1): 59, 113, 149, 158, 178, 264, 279, 312, 317, 418, 454, 480, 578, 584, 592, 629, 690, 731, 750, 836, 853, 858, 924, 935, 951, 990, 994, 997, 1010, 1036, 1046, 1096, 1120, 1157, 1181, 1190, 1210, 1220, 1296, 1345, 1347, 1368, 1381, 1410, 1418, 1444, 1454, 1509, 1648, 1673, 1722, 2997, 3010, 3036, 3081, 3142, 3147, 3166, 3170, 3424, 3494, 3580, 3845
Zero-point energy: 511 kJ/mol
Entropy at 298.15 K (vibrations below 60 cm^-1 counted as 60): 414.9 J/(mol K)
Rotational constants (GHz): 1.801, 0.866, 0.755